## Computed bond dissociation enthalpies (isolated molecules, 298.15 K, some bonds left out, ±0.5 kcal/mol)

### COCNCCl

bond	radicals formed	bond dissociation enthalpy (kcal/mol)
C-O	[CH3] (methyl radical) + [O]CNCCl	83.6
C-O	C[O] (methoxy radical) + [CH2]NCCl	83.0
C-N	[CH2]OC + [NH]CCl	86.9
C-N	COC[NH] + [CH2]Cl	86.5
C-Cl	[CH2]NCOC + [Cl] (chlorine atom)	81.9
C-H	[CH2]OCNCCl + [H] (hydrogen atom)	97.2
C-H	CO[CH]NCCl + [H] (hydrogen atom)	95.3
N-H	COC[N]CCl + [H] (hydrogen atom)	100.5
C-H	COCN[CH]Cl + [H] (hydrogen atom)	96.4

### CS(=O)C=C=CO

bond	radicals formed	bond dissociation enthalpy (kcal/mol)
C-S	[CH3] (methyl radical) + O=[S]C=C=CO	51.2
C-S	C[S]=O + [CH]=C=CO	39.1
C-O	[CH]=C=CS(C)=O + [OH] (hydroxyl radical)	84.0
C-H	[CH2]S(=O)C=C=CO + [H] (hydrogen atom)	101.8
C-H	CS(=O)[C]=C=CO + [H] (hydrogen atom)	89.7
C-H	CS(=O)C=C=[C]O + [H] (hydrogen atom)	95.3
O-H	CS(=O)C=C=C[O] + [H] (hydrogen atom)	84.1

### Oc1nc(F)c[nH]1

bond	radicals formed	bond dissociation enthalpy (kcal/mol)
C-O	[OH] (hydroxyl radical) + Fc1c[nH][c]n1	119.9
C-F	Oc1n[c]c[nH]1 + [F] (fluorine atom)	129.7
O-H	[O]c1nc(F)c[nH]1 + [H] (hydrogen atom)	75.2
C-H	Oc1nc(F)[c][nH]1 + [H] (hydrogen atom)	119.1
N-H	OC1=NC(F)=C[N]1 + [H] (hydrogen atom)	83.7

### CCC(C)(Oc1cc(S(C)(=O)=O)cc2snnc12)C(=O)OC(C)=O

bond	radicals formed	bond dissociation enthalpy (kcal/mol)
C-C	[CH3] (methyl radical) + [CH2]C(C)(Oc1cc(S(C)(=O)=O)cc2snnc12)C(=O)OC(C)=O	88.6
C-C	[CH2]C (ethyl radical) + C[C](Oc1cc(S(C)(=O)=O)cc2snnc12)C(=O)OC(C)=O	76.8
C-C	CC[C](Oc1cc(S(C)(=O)=O)cc2snnc12)C(=O)OC(C)=O + [CH3] (methyl radical)	79.8
C-O	CC[C](C)C(=O)OC(C)=O + CS(=O)(=O)c1cc([O])c2nnsc2c1	58.4
C-O	CCC(C)([O])C(=O)OC(C)=O + CS(=O)(=O)c1c[c]c2nnsc2c1	101.9
C-S	CCC(C)(Oc1c[c]cc2snnc12)C(=O)OC(C)=O + C[S](=O)=O	82.0
C-S	CCC(C)(Oc1cc([S](=O)=O)cc2snnc12)C(=O)OC(C)=O + [CH3] (methyl radical)	72.6
C-C	CC[C](C)Oc1cc(S(C)(=O)=O)cc2snnc12 + CC(=O)O[C]=O	84.1
C-O	CCC(C)([C]=O)Oc1cc(S(C)(=O)=O)cc2snnc12 + CC([O])=O	90.1
C-O	CCC(C)(Oc1cc(S(C)(=O)=O)cc2snnc12)C([O])=O + C[C]=O (acetyl radical)	92.3
C-C	CCC(C)(Oc1cc(S(C)(=O)=O)cc2snnc12)C(=O)O[C]=O + [CH3] (methyl radical)	93.1
C-H	[CH2]CC(C)(Oc1cc(S(C)(=O)=O)cc2snnc12)C(=O)OC(C)=O + [H] (hydrogen atom)	101.3
C-H	C[CH]C(C)(Oc1cc(S(C)(=O)=O)cc2snnc12)C(=O)OC(C)=O + [H] (hydrogen atom)	98.3
C-H	[CH2]C(CC)(Oc1cc(S(C)(=O)=O)cc2snnc12)C(=O)OC(C)=O + [H] (hydrogen atom)	101.7
C-H	CCC(C)(Oc1[c]c(S(C)(=O)=O)cc2snnc12)C(=O)OC(C)=O + [H] (hydrogen atom)	111.8
C-H	[CH2]S(=O)(=O)c1cc(OC(C)(CC)C(=O)OC(C)=O)c2nnsc2c1 + [H] (hydrogen atom)	104.2
C-H	CCC(C)(Oc1cc(S(C)(=O)=O)[c]c2snnc12)C(=O)OC(C)=O + [H] (hydrogen atom)	116.6
C-H	[CH2]C(=O)OC(=O)C(C)(CC)Oc1cc(S(C)(=O)=O)cc2snnc12 + [H] (hydrogen atom)	97.8

### c1nncn1CCCC1CC2CCSCCC2S1

bond	radicals formed	bond dissociation enthalpy (kcal/mol)
C-N	C1=NN=C[N]1 + [CH2]CCC1CC2CCSCCC2S1	92.8
C-C	[CH2]n1cnnc1 + [CH2]CC1CC2CCSCCC2S1	87.6
C-C	[CH2]Cn1cnnc1 + [CH2]C1CC2CCSCCC2S1	91.7
C-C	[CH2]CCn1cnnc1 + [CH]1CC2CCSCCC2S1	84.4
C-H	[c]1nncn1CCCC1CC2CCSCCC2S1 + [H] (hydrogen atom)	118.8
C-H	[CH](CCC1CC2CCSCCC2S1)n1cnnc1 + [H] (hydrogen atom)	97.5
C-H	[CH](CC1CC2CCSCCC2S1)Cn1cnnc1 + [H] (hydrogen atom)	99.5
C-H	[CH](CCn1cnnc1)C1CC2CCSCCC2S1 + [H] (hydrogen atom)	99.3
C-H	c1nncn1CCC[C]1CC2CCSCCC2S1 + [H] (hydrogen atom)	90.6
C-H	[CH]1C(CCCn2cnnc2)SC2CCSCCC12 + [H] (hydrogen atom)	101.9
C-H	c1nncn1CCCC1C[C]2CCSCCC2S1 + [H] (hydrogen atom)	96.6
C-H	[CH]1CSCCC2SC(CCCn3cnnc3)CC12 + [H] (hydrogen atom)	98.6
C-H	[CH]1CC2CC(CCCn3cnnc3)SC2CCS1 + [H] (hydrogen atom)	92.9
C-H	[CH]1CC2SC(CCCn3cnnc3)CC2CCS1 + [H] (hydrogen atom)	92.5
C-H	[CH]1CSCCC2CC(CCCn3cnnc3)SC12 + [H] (hydrogen atom)	97.2
C-H	c1nncn1CCCC1CC2CCSCC[C]2S1 + [H] (hydrogen atom)	90.7

### CSC1c2nncnc2C1OC(C)C

bond	radicals formed	bond dissociation enthalpy (kcal/mol)
C-S	[CH3] (methyl radical) + CC(C)OC1c2ncnnc2C1[S]	75.6
C-S	C[S] + CC(C)OC1[CH]c2nncnc21	66.8
C-O	CSC1[CH]c2ncnnc21 + CC(C)[O]	79.5
C-C	C[CH]OC1c2ncnnc2C1SC + [CH3] (methyl radical)	87.8
C-H	[CH2]SC1c2nncnc2C1OC(C)C + [H] (hydrogen atom)	95.2
C-H	CS[C]1c2nncnc2C1OC(C)C + [H] (hydrogen atom)	83.2
C-H	CSC1c2nn[c]nc2C1OC(C)C + [H] (hydrogen atom)	110.0
C-H	CSC1[C](OC(C)C)c2ncnnc21 + [H] (hydrogen atom)	79.8
C-H	CSC1c2nncnc2C1O[C](C)C + [H] (hydrogen atom)	95.8
C-H	[CH2]C(C)OC1c2ncnnc2C1SC + [H] (hydrogen atom)	102.1

### CC(=O)CC(O)C(O)c1ccc(N)cc1

bond	radicals formed	bond dissociation enthalpy (kcal/mol)
C-C	[CH3] (methyl radical) + Nc1ccc(C(O)C(O)C[C]=O)cc1	85.9
C-C	C[C]=O (acetyl radical) + [CH2]C(O)C(O)c1ccc(N)cc1	86.7
C-C	[CH2]C(C)=O + Nc1ccc(C(O)[CH]O)cc1	84.1
C-O	CC(=O)C[CH]C(O)c1ccc(N)cc1 + [OH] (hydroxyl radical)	98.0
C-C	CC(=O)C[CH]O + Nc1ccc([CH]O)cc1	74.5
C-O	CC(=O)CC(O)[CH]c1ccc(N)cc1 + [OH] (hydroxyl radical)	87.4
C-C	CC(=O)CC(O)[CH]O + Nc1cc[c]cc1	100.8
C-N	CC(=O)CC(O)C(O)c1cc[c]cc1 + [NH2] (amino radical)	104.2
C-H	[CH2]C(=O)CC(O)C(O)c1ccc(N)cc1 + [H] (hydrogen atom)	97.5
C-H	CC(=O)[CH]C(O)C(O)c1ccc(N)cc1 + [H] (hydrogen atom)	93.5
C-H	CC(=O)C[C](O)C(O)c1ccc(N)cc1 + [H] (hydrogen atom)	94.6
O-H	CC(=O)CC([O])C(O)c1ccc(N)cc1 + [H] (hydrogen atom)	107.8
C-H	CC(=O)CC(O)[C](O)c1ccc(N)cc1 + [H] (hydrogen atom)	85.1
O-H	CC(=O)CC(O)C([O])c1ccc(N)cc1 + [H] (hydrogen atom)	107.2
C-H	CC(=O)CC(O)C(O)c1[c]cc(N)cc1 + [H] (hydrogen atom)	111.7
C-H	CC(=O)CC(O)C(O)c1c[c]c(N)cc1 + [H] (hydrogen atom)	112.5
N-H	CC(=O)CC(O)C(O)c1ccc([NH])cc1 + [H] (hydrogen atom)	90.5

### c1ccc(C2CO2)nc1 (2-oxiranylpyridine)

bond	radicals formed	bond dissociation enthalpy (kcal/mol)
C-C	[c]1ccccn1 + [CH]1CO1	106.2
C-H	[c]1ccc(C2CO2)nc1 + [H] (hydrogen atom)	113.7
C-H	[c]1ccnc(C2CO2)c1 + [H] (hydrogen atom)	112.0
C-H	[c]1cccnc1C1CO1 + [H] (hydrogen atom)	114.1
C-H	c1ccc([C]2CO2)nc1 + [H] (hydrogen atom)	98.1
C-H	[CH]1OC1c1ccccn1 + [H] (hydrogen atom)	103.9
C-H	[c]1cccc(C2CO2)n1 + [H] (hydrogen atom)	107.6